## Calculated bond strengths (gas phase, 298.15 K, machine-learned potential, ±0.5 kcal/mol)

### CC(=O)NCC(C#N)C(=O)O

| bond | radicals formed | bond dissociation enthalpy (kcal/mol) |
| --- | --- | --- |
| C-C | [CH3] + N#CC(CN[C]=O)C(=O)O | 89.9 |
| C-N | C[C]=O + N#CC(C[NH])C(=O)O | 98.0 |
| C-N | CC([NH])=O + [CH2]C(C#N)C(=O)O | 99.2 |
| C-C | [CH2]NC(C)=O + N#C[CH]C(=O)O | 75.1 |
| C-C | CC(=O)NC[CH]C(=O)O + [C]#N | 111.0 |
| C-C | CC(=O)NC[CH]C#N + O=[C]O | 82.9 |
| C-O | CC(=O)NCC([C]=O)C#N + [OH] | 110.3 |
| C-H | [CH2]C(=O)NCC(C#N)C(=O)O + [H] | 98.4 |
| N-H | CC(=O)[N]CC(C#N)C(=O)O + [H] | 109.9 |
| C-H | CC(=O)N[CH]C(C#N)C(=O)O + [H] | 95.8 |
| C-H | CC(=O)NC[C](C#N)C(=O)O + [H] | 89.9 |
| O-H | CC(=O)NCC(C#N)C([O])=O + [H] | 112.1 |

### CC(=O)NCC(C(=O)O)c1ccc(C#N)cc1

| bond | radicals formed | bond dissociation enthalpy (kcal/mol) |
| --- | --- | --- |
| C-C | [CH3] + N#Cc1ccc(C(CN[C]=O)C(=O)O)cc1 | 89.5 |
| C-N | C[C]=O + N#Cc1ccc(C(C[NH])C(=O)O)cc1 | 98.4 |
| C-N | CC([NH])=O + [CH2]C(C(=O)O)c1ccc(C#N)cc1 | 99.0 |
| C-C | [CH2]NC(C)=O + N#Cc1ccc([CH]C(=O)O)cc1 | 69.6 |
| C-C | CC(=O)NC[CH]c1ccc(C#N)cc1 + O=[C]O | 80.6 |
| C-O | CC(=O)NCC([C]=O)c1ccc(C#N)cc1 + [OH] | 110.1 |
| C-C | CC(=O)NC[CH]C(=O)O + N#Cc1cc[c]cc1 | 98.3 |
| C-C | CC(=O)NCC(C(=O)O)c1cc[c]cc1 + [C]#N | 133.7 |
| C-H | [CH2]C(=O)NCC(C(=O)O)c1ccc(C#N)cc1 + [H] | 98.4 |
| N-H | CC(=O)[N]CC(C(=O)O)c1ccc(C#N)cc1 + [H] | 110.1 |
| C-H | CC(=O)N[CH]C(C(=O)O)c1ccc(C#N)cc1 + [H] | 95.0 |
| C-H | CC(=O)NC[C](C(=O)O)c1ccc(C#N)cc1 + [H] | 87.0 |
| O-H | CC(=O)NCC(C([O])=O)c1ccc(C#N)cc1 + [H] | 110.9 |
| C-H | CC(=O)NCC(C(=O)O)c1[c]cc(C#N)cc1 + [H] | 113.5 |
| C-H | CC(=O)NCC(C(=O)O)c1c[c]c(C#N)cc1 + [H] | 114.6 |

### CC(=O)NCC(C(=O)O)c1ccc(F)cc1

| bond | radicals formed | bond dissociation enthalpy (kcal/mol) |
| --- | --- | --- |
| C-C | [CH3] + O=[C]NCC(C(=O)O)c1ccc(F)cc1 | 89.1 |
| C-N | C[C]=O + [NH]CC(C(=O)O)c1ccc(F)cc1 | 98.4 |
| C-N | CC([NH])=O + [CH2]C(C(=O)O)c1ccc(F)cc1 | 99.0 |
| C-C | [CH2]NC(C)=O + O=C(O)[CH]c1ccc(F)cc1 | 69.2 |
| C-C | CC(=O)NC[CH]c1ccc(F)cc1 + O=[C]O | 83.4 |
| C-O | CC(=O)NCC([C]=O)c1ccc(F)cc1 + [OH] | 110.0 |
| C-C | CC(=O)NC[CH]C(=O)O + Fc1cc[c]cc1 | 98.7 |
| C-F | CC(=O)NCC(C(=O)O)c1cc[c]cc1 + [F] | 126.6 |
| C-H | [CH2]C(=O)NCC(C(=O)O)c1ccc(F)cc1 + [H] | 98.4 |
| N-H | CC(=O)[N]CC(C(=O)O)c1ccc(F)cc1 + [H] | 109.6 |
| C-H | CC(=O)N[CH]C(C(=O)O)c1ccc(F)cc1 + [H] | 96.8 |
| C-H | CC(=O)NC[C](C(=O)O)c1ccc(F)cc1 + [H] | 87.1 |
| O-H | CC(=O)NCC(C([O])=O)c1ccc(F)cc1 + [H] | 110.5 |
| C-H | CC(=O)NCC(C(=O)O)c1[c]cc(F)cc1 + [H] | 113.2 |
| C-H | CC(=O)NCC(C(=O)O)c1c[c]c(F)cc1 + [H] | 115.3 |

### CC(=O)NCC(C)C(=O)O

| bond | radicals formed | bond dissociation enthalpy (kcal/mol) |
| --- | --- | --- |
| C-C | [CH3] + CC(CN[C]=O)C(=O)O | 88.8 |
| C-N | C[C]=O + CC(C[NH])C(=O)O | 98.5 |
| C-N | CC([NH])=O + [CH2]C(C)C(=O)O | 98.5 |
| C-C | [CH2]NC(C)=O + C[CH]C(=O)O | 78.0 |
| C-C | CC(=O)NC[CH]C(=O)O + [CH3] | 85.7 |
| C-C | C[CH]CNC(C)=O + O=[C]O | 93.8 |
| C-O | CC(=O)NCC(C)[C]=O + [OH] | 109.8 |
| C-H | [CH2]C(=O)NCC(C)C(=O)O + [H] | 98.4 |
| N-H | CC(=O)[N]CC(C)C(=O)O + [H] | 109.5 |
| C-H | CC(=O)N[CH]C(C)C(=O)O + [H] | 94.3 |
| C-H | C[C](CNC(C)=O)C(=O)O + [H] | 91.9 |
| C-H | [CH2]C(CNC(C)=O)C(=O)O + [H] | 102.5 |
| O-H | CC(=O)NCC(C)C([O])=O + [H] | 110.3 |

### CC(=O)OC(C)C(=O)O

| bond | radicals formed | bond dissociation enthalpy (kcal/mol) |
| --- | --- | --- |
| C-C | [CH3] + CC(O[C]=O)C(=O)O | 96.1 |
| C-O | C[C]=O + CC([O])C(=O)O | 100.9 |
| C-O | CC([O])=O + C[CH]C(=O)O | 81.1 |
| C-C | CC(=O)O[CH]C(=O)O + [CH3] | 84.5 |
| C-C | C[CH]OC(C)=O + O=[C]O | 89.1 |
| C-O | CC(=O)OC(C)[C]=O + [OH] | 109.2 |
| C-H | [CH2]C(=O)OC(C)C(=O)O + [H] | 98.8 |
| C-H | C[C](OC(C)=O)C(=O)O + [H] | 92.8 |
| C-H | [CH2]C(OC(C)=O)C(=O)O + [H] | 103.3 |
| O-H | CC(=O)OC(C)C([O])=O + [H] | 110.9 |

### CC(=O)OC(CB(O)O)C(=O)O

| bond | radicals formed | bond dissociation enthalpy (kcal/mol) |
| --- | --- | --- |
| C-C | [CH3] + O=[C]OC(CB(O)O)C(=O)O | 98.2 |
| C-O | C[C]=O + [O]C(CB(O)O)C(=O)O | 99.8 |
| C-O | CC([O])=O + O=C(O)[CH]CB(O)O | 79.0 |
| C-C | CC(=O)O[CH]C(=O)O + [CH2]B(O)O | 82.6 |
| C-B | [CH2]C(OC(C)=O)C(=O)O + O[B]O | 107.9 |
| B-O | CC(=O)OC(C[B]O)C(=O)O + [OH] | 150.8 |
| C-C | CC(=O)O[CH]CB(O)O + O=[C]O | 91.6 |
| C-O | CC(=O)OC([C]=O)CB(O)O + [OH] | 110.5 |
| C-H | [CH2]C(=O)OC(CB(O)O)C(=O)O + [H] | 99.2 |
| C-H | CC(=O)O[C](CB(O)O)C(=O)O + [H] | 90.7 |
| C-H | CC(=O)OC([CH]B(O)O)C(=O)O + [H] | 98.8 |
| O-H | CC(=O)OC(CB([O])O)C(=O)O + [H] | 116.3 |
| O-H | CC(=O)OC(CB(O)O)C([O])=O + [H] | 111.9 |